Reaction thermochemistry (computed, isolated molecules, 298.15 K, ±0.6 kcal/mol):

reaction	heat of reaction (kcal/mol)
Nc1coc(Cl)c1C(=O)O + Cl → Nc1cocc1C(=O)O + ClCl	25.3
Nc1ccoc1 + O=C=O → Nc1cocc1C(=O)O	1.0
Nc1c(C(=O)O)coc1Cl + Cl → Nc1cocc1C(=O)O + ClCl	26.9
Cc1cocc1N + O=CO → Nc1cocc1C(=O)O + C	-12.5
Nc1c(C(=O)O)coc1[N+](=O)[O-] + O → Nc1cocc1C(=O)O + O[N+](=O)[O-]	31.6
Nc1coc([N+](=O)[O-])c1C(=O)O + O → Nc1cocc1C(=O)O + O[N+](=O)[O-]	22.2
CNC(=O)c1cocc1N + O → Nc1cocc1C(=O)O + CN	5.8
COC(=O)c1cocc1N + O → Nc1cocc1C(=O)O + CO	4.8
O=C(Br)CC(O)CO → O=C(Br)CC1CO1 + O	25.0
O=C(Cl)CC1CO1 + Br → O=C(Br)CC1CO1 + Cl	-0.9
O=C(Br)CC1OC1Cl + Cl → O=C(Br)CC1CO1 + ClCl	30.2
CCC1CO1 + O=CBr → O=C(Br)CC1CO1 + C	-9.6
O=C(Br)CC1(Cl)CO1 + Cl → O=C(Br)CC1CO1 + ClCl	30.0
CC(=O)Br + CC1CO1 → O=C(Br)CC1CO1 + C	-0.7